Proton affinities (computed, gas phase, 298.15 K, ±2 kJ/mol)

OCc1csc(CO)n1:

{"ion_formed": "OCc1csc(CO)[nH+]1", "atom": "N", "proton_affinity_kj_per_mol": 942.2}

COCCC(=O)N(C)Cc1ccc(OC)cc1:

{"ion_formed": "COCCC(=[OH+])N(C)Cc1ccc(OC)cc1", "atom": "O", "proton_affinity_kj_per_mol": 973.2}
{"ion_formed": "COCCC(=O)N(C)Cc1ccc([OH+]C)cc1", "atom": "O", "proton_affinity_kj_per_mol": 806.0}

C=Cc1c[nH]c(C(=O)O)n1:

{"ion_formed": "C=Cc1c[nH]c(C(=O)O)[nH+]1", "atom": "N", "proton_affinity_kj_per_mol": 922.1}
{"ion_formed": "C=Cc1c[nH]c(C(O)=[OH+])n1", "atom": "O", "proton_affinity_kj_per_mol": 837.7}
{"ion_formed": "C=Cc1c[nH]c(C(=O)[OH2+])n1", "atom": "O", "proton_affinity_kj_per_mol": 753.3}

COc1ccc2ccc(OC(C)=O)nc2c1:

{"ion_formed": "COc1ccc2ccc(OC(C)=O)[nH+]c2c1", "atom": "N", "proton_affinity_kj_per_mol": 975.2}
{"ion_formed": "COc1ccc2ccc([OH+]C(C)=O)nc2c1", "atom": "O", "proton_affinity_kj_per_mol": 785.3}
{"ion_formed": "C[OH+]c1ccc2ccc(OC(C)=O)nc2c1", "atom": "O", "proton_affinity_kj_per_mol": 781.5}

CC(=O)Nc1cccc(C#N)n1:

{"ion_formed": "CC(=[OH+])Nc1cccc(C#N)n1", "atom": "O", "proton_affinity_kj_per_mol": 892.5}
{"ion_formed": "CC(=O)Nc1cccc(C#[NH+])n1", "atom": "N", "proton_affinity_kj_per_mol": 806.5}